Bond dissociation enthalpies of CC(=O)Nc1ccc2ccc(C#N)cc2n1, computed (gas phase, 298.15 K, ±0.6 kcal/mol)

bond	radicals formed	bond dissociation enthalpy (kcal/mol)
C-N	C[C]=O (acetyl radical) + N#Cc1ccc2ccc([NH])nc2c1	88.4
C-C	[CH3] (methyl radical) + N#Cc1ccc2ccc(N[C]=O)nc2c1	89.1
C-H	[CH2]C(=O)Nc1ccc2ccc(C#N)cc2n1 + [H] (hydrogen atom)	97.9
N-H	CC(=O)[N]c1ccc2ccc(C#N)cc2n1 + [H] (hydrogen atom)	103.5
C-N	CC([NH])=O + N#Cc1ccc2cc[c]nc2c1	111.0
C-H	CC(=O)Nc1c[c]c2ccc(C#N)cc2n1 + [H] (hydrogen atom)	113.2
C-H	CC(=O)Nc1ccc2[c]cc(C#N)cc2n1 + [H] (hydrogen atom)	113.5
C-H	CC(=O)Nc1[c]cc2ccc(C#N)cc2n1 + [H] (hydrogen atom)	114.0
C-H	CC(=O)Nc1ccc2c[c]c(C#N)cc2n1 + [H] (hydrogen atom)	115.1
C-H	CC(=O)Nc1ccc2ccc(C#N)[c]c2n1 + [H] (hydrogen atom)	116.6
C-C	CC(=O)Nc1ccc2cc[c]cc2n1 + [C]#N	133.3